## Bonds broken and formed, calculated (gas phase, 298.15 K, bond dissociation enthalpies in kJ/mol, machine-learned potential, ±2 kJ/mol)

CS(=O)(=O)C(CBr)CCO + Br → OCCBr + CS(=O)(=O)CCBr: ΔH 26.3 kJ/mol
  broken: C-C in CS(=O)(=O)C(CBr)CCO 374.6, Br-H in Br 364.7
  formed: C-Br in OCCBr 302.7, C-H in CS(=O)(=O)CCBr 410.3